**Calculated isomers (isolated molecules, 298.15 K)**

**C14H17N3O2S (±4 kJ/mol)**

isomer: enthalpy above the lowest of these (kJ/mol)
- CC(C)(C)O[C@H](CC(=O)c1nnns1)c1ccccc1: 60.5
- CN(c1ccc2cnsc2c1)[C@]12NCO[C@H]1CCCO2: 0.0

**C4H8O2SSi (±1.5 kJ/mol)**

- CS(=O)(=O)C1=C[C@H]1[SiH3]: 302.9
- C#CC[SiH2]S(C)(=O)=O: 178.3
- O=S1(=O)CCC=C1[SiH3]: 68.8
- COC(=O)CC([SiH3])=S: 47.7
- O=C(O)CCC([SiH3])=S: 0.0

**C9H15NO3S (±1 kJ/mol)**

- C=C[C@@H](C[C@@H](C=C)C(N)=O)S(C)(=O)=O: 6.7
- C=C[C@H](C[C@@H](C=C)S(C)(=O)=O)C(N)=O: 0.0

**C5H12OS (±1.4 kJ/mol)**

- CCCOCSC: 47.5
- CO[C@H](C)CCS: 41.7
- CC(C)COCS: 36.6
- C[C@H](S)CCCO: 10.6
- CC[C@H](O)CSC: 0.0